Geometry and vibrations, calculated (isolated molecules, Å, at the energy minimum)

**C#Cc1nc(CC)c[nH]1, C7H8N2**

17
C7H8N2
C 0.5437 -3.1409 2.6544
C 0.2664 -2.1649 2.0020
C -0.0662 -0.9965 1.2665
N -0.0547 -0.8613 -0.0444
C -0.4472 0.4337 -0.2875
C -0.5296 0.9649 -1.6783
C 0.8302 0.9631 -2.3712
C -0.6936 1.0790 0.8968
N -0.4491 0.1566 1.8821
H 0.7918 -4.0089 3.2128
H -1.2281 0.3502 -2.2480
H -0.9403 1.9750 -1.6491
H 0.7450 1.3136 -3.3987
H 1.2421 -0.0440 -2.3815
H 1.5318 1.6095 -1.8450
H -1.0137 2.0812 1.1157
H -0.5286 0.2896 2.8732

Vibrational wavenumbers, cm⁻¹: 58, 109, 136, 189, 220, 330, 393, 440, 534, 538, 557, 614, 669, 686, 704, 733, 764, 797, 967, 1005, 1029, 1081, 1100, 1112, 1231, 1281, 1310, 1364, 1386, 1412, 1453, 1488, 1504, 1513, 1536, 1606, 2179, 3042, 3045, 3086, 3118, 3132, 3277, 3464, 3676
Zero-point energy: 358.1 kJ/mol
Entropy at 298.15 K (vibrations below 60 cm^-1 counted as 60): 383.2 J/(mol K)
Rotational constants (GHz): 4.132, 0.973, 0.826

**O=C(O)C/C=C/S, C4H6O2S**

13
C4H6O2S
O 2.1530 -0.2074 0.6468
C 1.6724 -0.1297 -0.4516
O 2.3661 -0.4118 -1.5739
C 0.2688 0.3142 -0.7747
C -0.6166 0.3298 0.4287
C -1.7984 -0.2861 0.4558
S -2.9309 -0.3430 1.7908
H 3.2550 -0.6575 -1.2880
H -0.1293 -0.3253 -1.5614
H 0.3631 1.3142 -1.2089
H -0.2518 0.8607 1.2990
H -2.1587 -0.8315 -0.4082
H -2.1927 0.3735 2.6457

Vibrational wavenumbers, cm⁻¹: 38, 67, 124, 233, 266, 297, 333, 512, 528, 629, 661, 765, 788, 897, 945, 960, 980, 1112, 1158, 1216, 1289, 1317, 1326, 1416, 1459, 1683, 1822, 2706, 3032, 3106, 3168, 3176, 3770
Zero-point energy: 249.9 kJ/mol
Entropy at 298.15 K (vibrations below 60 cm^-1 counted as 60): 376.6 J/(mol K)
Rotational constants (GHz): 7.648, 0.773, 0.726